## Electron affinities of radicals, computed (isolated molecules, 298.15 K, ±1.8 kJ/mol)

| radical | anion | electron affinity (kJ/mol) |
| --- | --- | --- |
| C=C[CH]C(=O)C=C | C=C[CH-]C(=O)C=C | 182.8 |